Distorted molecules: calculated positions (pm) and forces (nN, ±0.014); atoms in the order of the SMILES, hydrogens last

C=C/C=C\[C@H]1C[C@@H]1OC

Energy above the relaxed shape: 680 zJ

21
positions, forces
C 385.7 10.1 -20.2 -7.592 5.242 0.083
C 251.7 9.8 -30.1 0.768 9.338 -0.258
C 165.0 -93.4 -50.8 10.944 -11.559 2.328
C 44.5 -119.7 -64.7 -17.614 2.921 -2.257
C -66.6 6.6 -70.4 7.354 -4.674 4.869
C -188.1 -0.1 -139.4 -3.946 0.809 -3.087
C -196.0 -12.2 9.7 3.296 -7.393 -5.657
O -246.6 82.7 77.5 -6.700 6.771 -0.098
C -215.5 96.7 207.5 10.084 -5.419 0.110
H 434.8 -71.4 -28.5 5.668 -8.555 -0.495
H 429.3 103.3 -17.0 2.012 2.526 0.428
H 207.0 117.9 -33.1 0.883 -3.194 0.309
H 227.8 -206.3 -35.1 -2.073 4.750 -0.981
H -24.1 -214.0 -74.9 3.764 2.144 0.423
H -26.9 102.9 -50.8 0.898 1.128 -0.206
H -208.4 -93.8 -192.4 -0.368 1.177 -0.323
H -214.2 98.5 -180.5 -0.778 -1.435 -0.371
H -219.8 -119.1 28.5 0.175 1.161 1.333
H -247.5 186.6 249.3 -1.691 1.482 1.209
H -230.4 -6.5 254.5 -0.247 2.928 0.652
H -85.9 105.5 196.5 -4.830 -0.148 1.990

C[S@](=O)C(=O)C(=O)c1ccc(N)cc1

Energy above the relaxed shape: 318 zJ

23
positions, forces
C 58.8 -369.3 95.1 1.684 5.318 -2.025
S 185.4 -282.3 199.5 0.031 -2.671 1.692
O 150.5 -317.4 341.6 0.434 0.853 -1.926
C 124.2 -113.3 172.6 0.132 -1.402 -4.076
O 83.2 -53.4 263.8 -1.277 2.582 3.697
C 130.4 -62.5 27.1 4.252 -3.767 -1.634
O 218.2 -123.6 -44.1 -4.469 3.362 3.075
C 36.5 41.7 -17.3 3.381 -4.189 1.859
C 55.5 79.7 -143.9 1.772 4.487 -8.730
C -26.8 186.2 -204.3 7.174 -7.749 0.060
C -125.4 227.3 -129.1 -5.999 6.717 1.482
N -209.9 328.8 -183.9 1.680 -0.653 -2.523
C -144.9 189.5 3.9 1.812 -2.974 1.470
C -61.9 89.8 64.0 -2.273 8.184 -13.530
H 76.0 -469.6 115.5 0.541 -2.853 -0.050
H -35.7 -336.7 133.9 -0.953 0.078 0.029
H 79.2 -331.7 -11.0 -0.752 -1.627 2.223
H 147.2 41.7 -207.4 -3.339 0.845 2.554
H -10.4 215.4 -305.0 0.152 0.479 -0.838
H -177.3 382.1 -269.3 -0.722 -1.927 2.917
H -263.8 383.5 -121.8 -0.571 0.677 0.926
H -224.3 235.0 58.5 -0.628 0.218 0.573
H -79.4 63.7 151.1 -2.064 -3.985 12.776

CC(=O)CCc1ccncc1

Energy above the relaxed shape: 531 zJ

22
positions, forces
C -252.3 -4.8 -184.6 -1.078 1.251 -0.165
C -103.5 -31.9 -177.3 -2.273 -1.480 1.671
O -61.4 -148.1 -185.1 -0.152 3.906 -0.151
C -20.7 94.0 -147.8 2.769 -2.937 4.027
C 118.4 45.7 -90.0 1.501 3.517 -0.456
C 105.1 6.8 57.2 -1.151 -14.528 -16.328
C 115.5 85.3 148.7 -0.414 15.863 18.883
C 86.3 47.4 280.0 1.218 -6.238 3.630
N 73.1 -96.1 314.4 -0.287 14.809 9.587
C 75.8 -171.1 220.4 0.694 -11.689 -9.471
C 87.1 -131.0 88.6 1.002 0.461 -4.629
H -312.5 -90.0 -216.6 0.482 0.199 -0.093
H -272.4 84.1 -245.8 0.331 -0.641 -0.847
H -296.1 35.5 -91.6 1.031 -1.000 0.374
H -53.8 171.5 -74.3 -1.252 -1.884 -0.496
H -12.8 151.0 -233.8 0.831 1.268 -3.370
H 188.3 148.5 -94.6 -2.058 -4.897 -0.152
H 154.8 -46.4 -144.0 -0.048 2.404 0.237
H 128.7 195.8 152.3 0.328 -1.216 -1.836
H 96.0 109.8 372.6 -0.493 -0.674 -2.153
H 76.5 -285.0 240.4 -0.334 2.748 -0.423
H 95.8 -200.0 0.3 -0.649 0.761 2.161

CC(C)(C)/C=C/C(=O)CS

Energy above the relaxed shape: 770 zJ

24
positions, forces
C 45.7 -181.0 -108.2 7.252 18.779 14.027
C -78.0 -113.1 -61.4 -1.826 5.512 -0.432
C -156.4 -204.8 18.6 5.698 -11.904 -3.926
C -169.3 -65.6 -185.7 2.012 -1.729 6.999
C -66.9 20.2 35.4 4.891 -1.294 -4.458
C 55.8 80.8 56.1 -1.120 -8.066 -2.566
C 55.7 188.6 146.6 4.565 4.684 1.337
O -40.9 255.9 178.9 1.128 -0.890 0.170
C 207.6 234.9 186.3 -11.988 9.266 -8.724
S 285.1 324.3 36.1 2.962 -4.188 2.132
H 104.4 -208.6 -16.8 -0.606 -0.514 -1.567
H 111.7 -104.7 -161.9 -0.987 -1.241 1.022
H 34.3 -244.3 -168.1 -3.460 -15.915 -13.426
H -230.5 -158.8 49.9 -11.421 6.484 5.322
H -201.4 -295.8 -39.1 1.371 2.441 0.618
H -109.1 -257.5 101.7 0.806 0.901 0.038
H -175.7 -149.8 -241.2 -1.606 -4.347 -2.902
H -124.3 2.3 -243.9 2.977 4.493 -2.908
H -259.9 -27.8 -148.3 -2.111 0.349 0.368
H -153.3 81.7 59.7 -0.475 -1.028 0.330
H 151.9 16.5 21.3 -3.431 3.442 1.715
H 198.9 309.2 254.2 -0.419 3.304 3.851
H 267.5 169.6 210.5 9.446 -11.076 3.632
H 189.4 399.3 6.1 -3.656 2.538 -0.653

N#CC/C=C/[C@H](Cl)C=O

Energy above the relaxed shape: 37 zJ

15
positions, forces
N -79.1 -93.0 -319.8 0.131 0.163 -0.061
C -133.8 -54.1 -225.8 -1.060 -0.409 1.086
C -204.8 -10.8 -102.1 5.531 6.319 -3.153
C -102.3 31.6 4.1 -1.123 -0.814 -0.080
C 30.2 21.6 -5.0 -0.129 -0.032 -0.231
C 120.1 55.5 108.8 -0.041 0.133 -0.067
Cl 239.3 179.8 58.4 0.025 0.013 0.007
C 200.2 -65.7 152.8 -0.004 -0.018 -0.049
O 183.6 -118.8 259.3 -0.006 -0.011 0.043
H -259.8 82.2 -131.4 0.166 -1.343 0.520
H -268.4 -81.1 -69.3 -3.567 -4.008 1.848
H -147.5 68.3 95.4 0.077 0.062 0.093
H 77.2 -14.0 -96.0 0.002 -0.069 0.037
H 65.4 94.5 194.1 -0.009 0.005 0.014
H 274.0 -102.2 79.5 0.008 0.009 -0.006

C=CC(=O)CC(=O)F

Energy above the relaxed shape: 204 zJ

13
positions, forces
C 50.9 -121.5 127.4 -0.013 0.009 -0.061
C 17.9 -148.0 0.7 -0.032 0.050 0.024
C -50.9 -52.9 -88.9 0.215 -0.369 -0.426
O -85.9 -85.9 -200.1 -0.052 0.135 0.299
C -79.2 88.8 -38.7 0.606 0.178 -1.290
C 46.4 167.0 -14.1 2.754 1.504 -0.445
O 83.8 217.4 86.0 -0.019 -1.137 -3.923
F 141.3 178.2 -160.7 -3.768 -0.539 5.652
H 30.0 -26.2 174.0 0.002 -0.044 0.034
H 100.7 -195.6 188.0 0.009 0.007 0.029
H 39.4 -243.8 -44.5 -0.005 0.023 0.000
H -136.1 86.8 53.9 0.212 0.158 0.149
H -136.4 138.5 -116.6 0.091 0.024 -0.044

CC(=O)O[C@H]1O[C@@H]1C(C)=O

Energy above the relaxed shape: 675 zJ

18
positions, forces
C -322.4 -10.3 154.3 -0.723 9.885 -1.420
C -190.7 -49.7 119.6 1.149 -16.835 0.956
O -150.3 -180.0 131.9 -2.527 10.696 -0.345
O -126.9 34.2 50.7 2.787 3.630 -2.370
C -5.8 -14.0 3.8 3.405 5.911 -0.468
O 3.7 -48.5 -123.2 -0.498 -5.082 -4.402
C 71.2 69.4 -106.8 -3.489 7.426 2.349
C 228.2 91.6 -98.4 -15.219 -24.000 0.156
C 296.0 -34.6 -98.9 2.583 0.718 2.252
O 264.9 191.0 -112.6 10.433 25.325 -2.380
H -381.5 -75.8 202.0 -2.563 -4.034 2.663
H -376.9 28.9 59.5 1.570 -1.012 2.480
H -306.1 85.3 221.0 -1.184 -2.524 -1.756
H 57.1 -55.2 77.2 0.386 -1.723 1.235
H 13.2 174.6 -152.0 2.519 -5.005 2.216
H 278.0 -99.0 -174.4 -1.961 -2.381 -4.809
H 396.3 -14.0 -101.5 4.409 0.622 -0.058
H 281.5 -95.3 -17.1 -1.075 -1.614 3.703

Nc1ccc(-c2cc(-c3cccs3)no2)cc1

Energy above the relaxed shape: 181 zJ

27
positions, forces
N 211.3 324.0 -412.9 -0.013 -0.002 -0.029
C 146.0 247.8 -316.7 -0.034 0.020 -0.052
C 14.0 206.4 -336.1 -0.002 -0.029 0.006
C -49.2 125.5 -243.0 0.030 0.039 -0.025
C 17.8 83.8 -127.8 0.018 -0.011 0.002
C -47.6 -1.3 -29.5 0.143 0.019 0.062
C -6.2 -58.4 86.9 -0.122 0.104 -0.212
C -120.8 -128.9 132.8 1.373 0.477 0.017
C -133.9 -208.7 253.5 -0.516 0.973 -1.857
C -37.5 -233.2 347.9 -0.887 0.375 -1.081
C -84.2 -315.3 453.8 -2.406 -0.316 -0.885
C -214.9 -351.3 437.1 -1.404 1.050 -2.471
S -295.5 -273.0 265.4 4.277 -2.749 6.846
N -222.3 -115.2 50.7 0.155 0.091 -0.061
O -176.2 -34.1 -52.6 -0.138 -0.018 -0.057
C 149.9 125.1 -108.8 -0.008 -0.023 0.033
C 213.3 205.8 -201.6 0.017 -0.009 0.050
H 288.7 378.2 -378.9 0.024 0.018 0.011
H 150.9 377.9 -472.7 0.002 -0.014 0.019
H -39.1 237.3 -425.2 -0.004 0.010 -0.001
H -151.2 94.4 -259.5 -0.030 -0.009 -0.001
H 90.3 -51.8 133.3 0.008 -0.008 0.000
H 62.7 -193.7 341.5 -0.047 0.060 -0.133
H -24.0 -346.1 537.8 -0.119 -0.102 0.096
H -275.4 -412.7 501.7 -0.299 0.043 -0.241
H 203.8 94.1 -20.2 -0.020 0.013 -0.031
H 315.8 236.5 -185.4 0.001 0.000 -0.005